Enthalpies of homolysis (computed, isolated molecules, 298.15 K, machine-learned potential, ±0.5 kcal/mol)

NC(=O)c1cocc1O:

bond: radicals formed | enthalpy of homolysis (kcal/mol)
O-H: NC(=O)c1cocc1[O] + [H] | 82.8
C-N: [NH2] + O=[C]c1cocc1O | 101.2
N-H: [NH]C(=O)c1cocc1O + [H] | 112.2
C-C: N[C]=O + Oc1[c]coc1 | 114.2
C-H: NC(=O)c1[c]occ1O + [H] | 118.1
C-O: NC(=O)c1[c]coc1 + [OH] | 118.4
C-H: NC(=O)c1co[c]c1O + [H] | 122.2

CC(C)CC(=O)OCCc1ccccc1:

C-C: [CH2]OC(=O)CC(C)C + [CH2]c1ccccc1 | 78.4
C-C: C[CH]C + [CH2]C(=O)OCCc1ccccc1 | 85.4
C-H: CC(C)CC(=O)OC[CH]c1ccccc1 + [H] | 89.0
C-C: [CH3] + C[CH]CC(=O)OCCc1ccccc1 | 89.2
C-O: CC(C)CC([O])=O + [CH2]Cc1ccccc1 | 90.8
C-C: [CH2]C(C)C + O=[C]OCCc1ccccc1 | 94.7
C-H: CC(C)[CH]C(=O)OCCc1ccccc1 + [H] | 95.5
C-H: C[C](C)CC(=O)OCCc1ccccc1 + [H] | 97.0
C-H: CC(C)CC(=O)O[CH]Cc1ccccc1 + [H] | 98.3
C-O: CC(C)C[C]=O + [O]CCc1ccccc1 | 100.9
C-H: [CH2]C(C)CC(=O)OCCc1ccccc1 + [H] | 102.2
C-C: [CH2]COC(=O)CC(C)C + [c]1ccccc1 | 104.7
C-H: CC(C)CC(=O)OCCc1[c]cccc1 + [H] | 112.5
C-H: CC(C)CC(=O)OCCc1c[c]ccc1 + [H] | 112.6
C-H: CC(C)CC(=O)OCCc1cc[c]cc1 + [H] | 112.9